Calculated conformers of CS[C@H]1CC[C@H](C#N)C1 (gas phase, atoms numbered as in the SMILES, hydrogens last, ±0.1 kcal/mol)

conformer: shape | relative energy (kcal/mol)
- 1: C1-S2-C3-C4 69° | 0.00
- 2: C1-S2-C3-C4 176° | 0.24
- 3: C1-S2-C3-C4 174° | 0.31
- 4: C1-S2-C3-C4 -55° | 0.89
- 5: C1-S2-C3-C4 -66° | 0.96